Calculated electron affinities of radicals (isolated molecules, 298.15 K, ±2 kJ/mol)

radical	anion	electron affinity (kJ/mol)
C=Cc1cc(C[NH])nc(C(=O)O)c1	C=Cc1cc(C[NH-])nc(C(=O)O)c1	158
[CH2]S(=O)(=O)c1cc(C=C)cc(C=C)n1	C=Cc1cc(C=C)nc(S([CH2-])(=O)=O)c1	235
C=Cc1cc(CN)nc(C([O])=O)c1	C=Cc1cc(CN)nc(C(=O)[O-])c1	353